Vibrations, calculated (isolated molecules, harmonic)

**NC[C@@]1(C#CS(N)(=O)=O)CC[C@@H]2[C@H](B(O)O)CSC[C@]2(C(N)=O)C1, C13H22BN3O5S2**

Frequencies (harmonic, cm-1): 15, 17, 26, 36, 58, 67, 82, 112, 123, 137, 143, 162, 175, 190, 203, 205, 237, 253, 279, 287, 291, 297, 310, 339, 345, 365, 381, 389, 403, 430, 444, 472, 481, 505, 525, 532, 533, 545, 562, 576, 585, 596, 610, 624, 637, 654, 686, 695, 708, 732, 758, 783, 789, 807, 841, 846, 889, 894, 914, 926, 947, 962, 967, 1000, 1019, 1033, 1043, 1058, 1061, 1092, 1103, 1104, 1121, 1132, 1144, 1168, 1178, 1192, 1210, 1214, 1250, 1251, 1268, 1275, 1285, 1306, 1317, 1321, 1344, 1357, 1366, 1373, 1399, 1400, 1410, 1421, 1426, 1436, 1439, 1475, 1488, 1493, 1494, 1501, 1508, 1597, 1631, 1659, 1742, 2258, 2989, 3024, 3032, 3048, 3059, 3062, 3065, 3066, 3074, 3080, 3099, 3110, 3119, 3130, 3514, 3523, 3531, 3601, 3646, 3673, 3832, 3892
Zero-point energy: 10.161 eV
Entropy at 298.15 K (vibrations below 60 cm^-1 counted as 60): 688.7 J/(mol K)
Rotational constants (GHz): 0.330, 0.132, 0.111

**NC[C@@]1(C(=O)[C@H](F)c2cc3c[nH]cc3cc2/C=N/O)C[C@@H](F)CS1, C16H17F2N3O2S**

Frequencies (harmonic, cm-1): 18, 28, 46, 59, 61, 89, 106, 124, 132, 143, 149, 160, 179, 200, 222, 228, 233, 262, 272, 326, 332, 344, 358, 374, 378, 406, 414, 421, 428, 467, 503, 522, 559, 580, 598, 652, 656, 666, 676, 700, 729, 758, 767, 770, 779, 798, 827, 849, 855, 868, 886, 890, 908, 919, 930, 950, 968, 969, 982, 1000, 1031, 1050, 1076, 1085, 1086, 1126, 1136, 1147, 1150, 1202, 1203, 1238, 1249, 1265, 1276, 1288, 1297, 1303, 1335, 1336, 1343, 1351, 1370, 1381, 1400, 1411, 1415, 1446, 1452, 1470, 1491, 1495, 1511, 1520, 1554, 1575, 1660, 1675, 1676, 1768, 3045, 3068, 3072, 3085, 3109, 3112, 3131, 3137, 3159, 3175, 3184, 3275, 3278, 3507, 3598, 3670, 3832
Zero-point energy: 8.663 eV
Entropy at 298.15 K (vibrations below 60 cm^-1 counted as 60): 650.3 J/(mol K)
Rotational constants (GHz): 0.366, 0.150, 0.132

**NCC1(C(=O)Cc2cccnc2NC(=O)c2ncsn2)CCC1, C15H17N5O2S**

Frequencies (harmonic, cm-1): 30, 36, 52, 64, 69, 72, 87, 115, 133, 137, 146, 155, 201, 204, 229, 239, 279, 284, 307, 312, 343, 365, 422, 461, 472, 476, 497, 509, 549, 589, 611, 623, 640, 648, 665, 686, 746, 762, 790, 799, 803, 823, 838, 845, 856, 858, 884, 891, 899, 906, 932, 943, 949, 960, 969, 979, 996, 1029, 1062, 1087, 1089, 1125, 1142, 1145, 1172, 1173, 1198, 1210, 1221, 1249, 1262, 1265, 1269, 1277, 1282, 1292, 1312, 1327, 1365, 1368, 1380, 1405, 1410, 1457, 1480, 1483, 1487, 1490, 1492, 1502, 1517, 1545, 1629, 1644, 1675, 1752, 1767, 3038, 3043, 3057, 3067, 3078, 3082, 3095, 3110, 3119, 3138, 3179, 3184, 3214, 3235, 3491, 3569, 3572
Zero-point energy: 8.582 eV
Entropy at 298.15 K (vibrations below 60 cm^-1 counted as 60): 628.7 J/(mol K)
Rotational constants (GHz): 0.283, 0.225, 0.144

**NC[C@@]1(C(=O)Nc2ccccc2)CC[C@@H](O)c2ccccc21, C18H20N2O2**

Frequencies (harmonic, cm-1): 22, 32, 45, 63, 72, 110, 138, 151, 174, 200, 219, 229, 261, 267, 304, 305, 337, 347, 363, 379, 386, 410, 414, 460, 493, 520, 524, 566, 575, 606, 626, 652, 682, 704, 750, 760, 769, 772, 786, 830, 834, 850, 864, 880, 885, 899, 922, 929, 943, 965, 976, 985, 1000, 1004, 1015, 1020, 1042, 1050, 1059, 1066, 1088, 1102, 1108, 1138, 1165, 1172, 1180, 1198, 1199, 1205, 1219, 1229, 1255, 1264, 1289, 1300, 1310, 1331, 1341, 1356, 1357, 1370, 1382, 1405, 1426, 1432, 1480, 1483, 1490, 1498, 1508, 1532, 1535, 1605, 1628, 1652, 1652, 1653, 1661, 1735, 3016, 3019, 3031, 3059, 3087, 3098, 3110, 3158, 3169, 3178, 3184, 3192, 3193, 3206, 3208, 3255, 3392, 3510, 3592, 3834
Zero-point energy: 9.603 eV
Entropy at 298.15 K (vibrations below 60 cm^-1 counted as 60): 585.8 J/(mol K)
Rotational constants (GHz): 0.568, 0.162, 0.154

**NC[C@@]1(C(=O)Nc2ccccc2)CC[C@H](O)c2ccccc21, C18H20N2O2**

Frequencies (harmonic, cm-1): 20, 31, 36, 70, 75, 116, 137, 145, 173, 200, 220, 227, 244, 272, 290, 319, 326, 346, 362, 378, 395, 399, 414, 442, 519, 523, 539, 559, 574, 621, 631, 654, 684, 704, 742, 755, 770, 771, 793, 817, 826, 849, 869, 870, 883, 891, 917, 923, 951, 957, 971, 985, 1002, 1005, 1009, 1016, 1046, 1051, 1064, 1072, 1080, 1101, 1108, 1132, 1154, 1172, 1178, 1194, 1198, 1210, 1218, 1248, 1255, 1274, 1280, 1293, 1309, 1333, 1342, 1356, 1360, 1375, 1380, 1401, 1421, 1424, 1480, 1481, 1487, 1510, 1512, 1530, 1535, 1606, 1627, 1652, 1653, 1654, 1663, 1735, 3021, 3033, 3050, 3064, 3088, 3089, 3097, 3168, 3169, 3176, 3185, 3192, 3194, 3206, 3208, 3255, 3397, 3508, 3589, 3820
Zero-point energy: 9.601 eV
Entropy at 298.15 K (vibrations below 60 cm^-1 counted as 60): 585.3 J/(mol K)
Rotational constants (GHz): 0.569, 0.161, 0.151

**NC[C@@]1(C(=O)Nc2nccc3ocnc23)CC[C@H](C=O)CS1, C14H16N4O3S**

Frequencies (harmonic, cm-1): 19, 28, 50, 62, 76, 91, 103, 140, 148, 166, 188, 212, 232, 239, 246, 289, 301, 318, 333, 364, 381, 389, 408, 446, 473, 486, 519, 535, 554, 580, 622, 642, 656, 698, 716, 738, 750, 758, 795, 812, 825, 840, 861, 875, 885, 902, 909, 930, 933, 972, 996, 1011, 1013, 1062, 1064, 1094, 1099, 1107, 1121, 1143, 1152, 1180, 1204, 1216, 1228, 1254, 1283, 1286, 1295, 1301, 1329, 1335, 1346, 1351, 1367, 1390, 1401, 1410, 1426, 1467, 1470, 1474, 1484, 1489, 1498, 1526, 1563, 1651, 1657, 1673, 1749, 1781, 2903, 3002, 3032, 3037, 3045, 3047, 3095, 3098, 3101, 3103, 3192, 3234, 3282, 3493, 3570, 3586
Zero-point energy: 8.137 eV
Entropy at 298.15 K (vibrations below 60 cm^-1 counted as 60): 602.6 J/(mol K)
Rotational constants (GHz): 0.466, 0.166, 0.143